# Computed conformers (isolated molecules, atoms numbered as in the SMILES, hydrogens last, machine-learned potential, ±0.1 kcal/mol)

## C#CCCSSCc1ccc(OC)cc1

| conformer | shape | ΔE (kcal/mol) |
| --- | --- | --- |
| 1 | C2-C3-C4-S5 -178°; C3-C4-S5-S6 54°; C4-S5-S6-C7 83°; S5-S6-C7-C8 -59°; S6-C7-C8-C9 109° | 0.00 |
| 2 | C2-C3-C4-S5 -179°; C3-C4-S5-S6 61°; C4-S5-S6-C7 88°; S5-S6-C7-C8 -59°; S6-C7-C8-C9 -72° | 0.17 |
| 3 | C2-C3-C4-S5 -63°; C3-C4-S5-S6 -55°; C4-S5-S6-C7 -87°; S5-S6-C7-C8 60°; S6-C7-C8-C9 -105° | 0.91 |
| 4 | C2-C3-C4-S5 64°; C3-C4-S5-S6 58°; C4-S5-S6-C7 88°; S5-S6-C7-C8 -59°; S6-C7-C8-C9 103° | 1.13 |
| 5 | C2-C3-C4-S5 -179°; C3-C4-S5-S6 117°; C4-S5-S6-C7 -93°; S5-S6-C7-C8 57°; S6-C7-C8-C9 -122° | 1.23 |

## C#CCSSC

| conformer | shape | ΔE (kcal/mol) |
| --- | --- | --- |
| 1 | C2-C3-S4-S5 69°; C3-S4-S5-C6 -91° | 0.00 |
| 2 | C2-C3-S4-S5 179°; C3-S4-S5-C6 -86° | 0.67 |
| 3 | C2-C3-S4-S5 -65°; C3-S4-S5-C6 -86° | 0.88 |

## C#CCSSCBr

| conformer | shape | ΔE (kcal/mol) |
| --- | --- | --- |
| 1 | C2-C3-S4-S5 172°; C3-S4-S5-C6 92°; S4-S5-C6-Br7 -76° | 0.00 |
| 2 | C2-C3-S4-S5 60°; C3-S4-S5-C6 92°; S4-S5-C6-Br7 -76° | 0.12 |
| 3 | C2-C3-S4-S5 -69°; C3-S4-S5-C6 90°; S4-S5-C6-Br7 73° | 0.28 |
| 4 | C2-C3-S4-S5 -67°; C3-S4-S5-C6 91°; S4-S5-C6-Br7 178° | 0.58 |
| 5 | C2-C3-S4-S5 -64°; C3-S4-S5-C6 -85°; S4-S5-C6-Br7 -70° | 1.50 |